Calculated isomers of C12H22N2S (gas phase, 298.15 K, machine-learned potential, ±0.7 kcal/mol)

isomer: relative enthalpy (kcal/mol)
C1CC[C@H]2NCC[C@H]3CCN[C@@H]3[C@H]2SC1: 0.0
C1CC[C@H]2SCC[C@@H]3CCN[C@H]3[C@H]2NC1: 1.3
C1CN[C@H]2CNCC[C@]23CCC[C@H]3SC1: 3.2
C1CCC[C@H]2[C@H](CC1)CN[C@H]1CSN[C@@H]21: 6.3